Heats of reaction, calculated (isolated molecules, 298.15 K, machine-learned potential, ±3 kJ/mol)

reaction: type; heat of reaction (kJ/mol); Gibbs energy of reaction (kJ/mol)
CC(C)c1cccc(C(C)(C)C)c1 + ClCl ⇌ CC(C)c1cc(Cl)cc(C(C)(C)C)c1 + Cl: chlorination of the aromatic ring; -126; -124
CC(C)c1cccc(C(C)(C)C)c1 + ClCl ⇌ CC(C)c1cccc(C(C)(C)CCl)c1 + Cl: chlorination of a saturated carbon; -120; -117
CC(C)c1cccc(C(C)(C)C)c1 + C ⇌ CC + CCc1cccc(C(C)(C)C)c1: exchange of groups with methane; 16; 11
CC(C)c1cccc(C(C)(C)C)c1 + C ⇌ CCC + Cc1cccc(C(C)(C)C)c1: exchange of groups with methane; 17; 6
CC(C)c1cccc(C(C)(C)C)c1 + O[N+](=O)[O-] ⇌ CC(C)c1cc([N+](=O)[O-])cc(C(C)(C)C)c1 + O: nitration of the aromatic ring with nitric acid; -134; -128
CC(C)c1cccc(C(C)(C)C)c1 + ClCl ⇌ CC(C)c1ccc(Cl)c(C(C)(C)C)c1 + Cl: chlorination of the aromatic ring; -110; -107
CC(C)c1cccc(C(C)(C)C)c1 + ClCl ⇌ CC(C)(C)c1cccc(C(C)(C)Cl)c1 + Cl: chlorination of a saturated carbon; -131; -126
CC(C)c1cccc(C(C)(C)C)c1 + O[N+](=O)[O-] ⇌ CC(C)c1ccc([N+](=O)[O-])c(C(C)(C)C)c1 + O: nitration of the aromatic ring with nitric acid; -102; -96
COC(=O)c1cc(Cl)cc(N)n1 + O[N+](=O)[O-] ⇌ COC(=O)c1nc(N)cc(Cl)c1[N+](=O)[O-] + O: nitration of the aromatic ring with nitric acid; -79; -73
COC(=O)c1cc(Cl)cc(N)n1 + ClCl ⇌ COC(=O)c1cc(Cl)c(Cl)c(N)n1 + Cl: chlorination of the aromatic ring; -116; -114
COC(=O)c1cc(Cl)cc(N)n1 + ClCl ⇌ Nc1cc(Cl)cc(C(=O)OCCl)n1 + Cl: chlorination of a saturated carbon; -117; -113
COC(=O)c1cc(Cl)cc(N)n1 + ClCl ⇌ COC(=O)c1nc(N)cc(Cl)c1Cl + Cl: chlorination of the aromatic ring; -91; -90
COC(=O)c1cc(Cl)cc(N)n1 + O ⇌ CO + Nc1cc(Cl)cc(C(=O)O)n1: hydrolysis of the C(=O)-O bond; 9; 4
COC(=O)c1cc(Cl)cc(N)n1 + O[N+](=O)[O-] ⇌ COC(=O)c1cc(Cl)c([N+](=O)[O-])c(N)n1 + O: nitration of the aromatic ring with nitric acid; -96; -89
Sc1cccc(Br)n1 + Cl ⇌ Sc1cccc(Cl)n1 + Br: exchange of bromine for chlorine; 2; 2
Sc1cccc(Br)n1 + ClCl ⇌ Sc1ccc(Cl)c(Br)n1 + Cl: chlorination of the aromatic ring; -109; -107
Sc1cccc(Br)n1 + O[N+](=O)[O-] ⇌ O=[N+]([O-])c1cc(S)nc(Br)c1 + O: nitration of the aromatic ring with nitric acid; -110; -104
Sc1cccc(Br)n1 + O[N+](=O)[O-] ⇌ O=[N+]([O-])c1ccc(Br)nc1S + O: nitration of the aromatic ring with nitric acid; -109; -101
Sc1cccc(Br)n1 + ClCl ⇌ Sc1cc(Cl)cc(Br)n1 + Cl: chlorination of the aromatic ring; -119; -117
CC(=O)CN1CCN=N1 + ClCl ⇌ CC(=O)C(Cl)N1CCN=N1 + Cl: chlorination of a saturated carbon; -129; -126
CC(=O)CN1CCN=N1 + CN ⇌ CN=C(C)CN1CCN=N1 + O: imine formation with methylamine; -6; -3
CC(=O)CN1CCN=N1 + O ⇌ CC(O)(O)CN1CCN=N1: hydration of the carbonyl group; -37; 15
CC(=O)CN1CCN=N1 + C ⇌ CC + O=CCN1CCN=N1: exchange of groups with methane; 44; 41
CC(=O)CN1CCN=N1 + C#N ⇌ CC(O)(C#N)CN1CCN=N1: addition of hydrogen cyanide to the carbonyl group; -57; -7
CC(=O)CN1CCN=N1 + ClCl ⇌ CC(=O)CN1CC(Cl)N=N1 + Cl: chlorination of a saturated carbon; -120; -118
CC(=O)CN1CCN=N1 + CO ⇌ COC(C)(O)CN1CCN=N1: addition of methanol to the carbonyl group; -52; 6
CC(=O)CN1CCN=N1 + NO ⇌ CC(CN1CCN=N1)=NO + O: oxime formation; -51; -44
O=CC1COC(C2CC2)C1 + ClCl ⇌ O=CC1COC(C2(Cl)CC2)C1 + Cl: chlorination of a saturated carbon; -127; -122
O=CC1COC(C2CC2)C1 + [H][H] ⇌ OCC1COC(C2CC2)C1: hydrogenation of the C=O bond; -74; -34
O=CC1COC(C2CC2)C1 + CN ⇌ CN=CC1COC(C2CC2)C1 + O: imine formation with methylamine; -21; -15
O=CC1COC(C2CC2)C1 + OO ⇌ O=C(O)C1COC(C2CC2)C1 + O: oxidation of the C(=O)-H group with hydrogen peroxide; -370; -362
O=CC1COC(C2CC2)C1 + ClCl ⇌ O=CC1(Cl)COC(C2CC2)C1 + Cl: chlorination of a saturated carbon; -124; -119
O=CC1COC(C2CC2)C1 + NO ⇌ ON=CC1COC(C2CC2)C1 + O: oxime formation; -53; -47
O=CC1COC(C2CC2)C1 + [H][H] ⇌ CCCC1CC(C=O)CO1: opening of the three-membered ring with hydrogen; -150; -119
O=CC1COC(C2CC2)C1 + C#N ⇌ N#CC(O)C1COC(C2CC2)C1: addition of hydrogen cyanide to the carbonyl group; -57; -9
CC(=O)Cc1cncs1 + O[N+](=O)[O-] ⇌ CC(=O)Cc1scnc1[N+](=O)[O-] + O: nitration of the aromatic ring with nitric acid; -115; -106
CC(=O)Cc1cncs1 + ClCl ⇌ O=C(CCl)Cc1cncs1 + Cl: chlorination of a saturated carbon; -105; -101
CC(=O)Cc1cncs1 + O ⇌ CC(O)(O)Cc1cncs1: hydration of the carbonyl group; -33; 19
CC(=O)Cc1cncs1 + ClCl ⇌ CC(=O)C(Cl)c1cncs1 + Cl: chlorination of a saturated carbon; -108; -104
CC(=O)Cc1cncs1 + C ⇌ CC=O + CCc1cncs1: exchange of groups with methane; 34; 26
CC(=O)Cc1cncs1 + ClCl ⇌ CC(=O)Cc1cnc(Cl)s1 + Cl: chlorination of the aromatic ring; -112; -110
CC(=O)Cc1cncs1 + ClCl ⇌ CC(=O)Cc1scnc1Cl + Cl: chlorination of the aromatic ring; -121; -118
CC(=O)Cc1cncs1 + NO ⇌ CC(Cc1cncs1)=NO + O: oxime formation; -50; -43